# Computed geometry (gas phase, Å, at the energy minimum)

## CCC(C)(C)CCN, C7H17N

25
CCC(C)(C)CCN C7H17N
H -3.3568 -1.1143 -0.7317
H 0.7223 -1.0356 -2.3028
H 2.6700 -0.9653 0.1828
H 2.0076 0.1263 -1.9666
H -1.7703 0.4528 -1.5721
H 0.9434 2.2333 2.2227
H -3.3495 -0.4106 0.7251
C -0.7576 -0.6878 -0.0427
C 1.6293 -1.2772 0.2863
H 2.0104 1.3964 0.1648
H 1.2782 0.5190 2.4169
C 0.9631 1.1461 0.3565
N -3.2200 -0.2280 -0.2621
H 1.5073 -2.2242 -0.2417
C -1.8626 0.2574 -0.5035
H 1.4322 -1.4602 1.3423
C 0.9554 -0.1015 -1.7887
C 0.6899 1.2410 1.8519
H -0.8934 -0.8823 1.0257
H 0.3644 0.6935 -2.2428
H -0.8944 -1.6515 -0.5454
C 0.6854 -0.2212 -0.2886
H -0.3616 1.0662 2.0798
H -1.7667 1.2219 -0.0033
H 0.3740 1.9058 -0.1626

Rotational constants (GHz): 2.424, 1.329, 1.102

## CCCC(C)(C)C(=O)O, C7H14O2

23
CCCC(C)(C)C(=O)O C7H14O2
H 1.7984 0.6383 -0.4990
C -2.2131 -0.5183 -0.2438
H -0.4707 0.5286 1.5414
H -2.5412 0.4209 -0.6843
H -0.7361 -2.7834 -0.1148
H -0.5049 1.4938 0.0754
H 0.8134 -2.0941 0.3349
H 1.8389 -0.2057 1.0332
C 1.4200 0.6645 0.5262
C 1.9024 1.9349 1.2119
C -0.2619 -1.9448 0.3917
H -0.1812 0.4867 -3.1993
H 1.5356 2.8193 0.6907
H -2.6623 -1.3405 -0.8013
H 1.5414 1.9821 2.2398
O 0.3764 -1.4779 -2.2541
C -0.1006 0.5789 0.5132
H -0.5647 -1.9545 1.4391
C -0.2057 -0.5940 -1.6806
O -0.5124 0.5714 -2.2968
H -2.5769 -0.5667 0.7826
C -0.6845 -0.6255 -0.2424
H 2.9898 1.9860 1.2364

Rotational constants (GHz): 2.032, 1.147, 1.027